Bond dissociation enthalpies (calculated, gas phase, 298.15 K, from a machine-learned potential, ±0.6 kcal/mol)

Cc1ccc(C2=CC3CCC2C3)cc1

| bond | radicals formed | bond dissociation enthalpy (kcal/mol) |
| --- | --- | --- |
| C-C | methyl radical, [CH3] + [c]1ccc(C2=CC3CCC2C3)cc1 | 103.4 |
| C-C | Cc1cc[c]cc1 + [C]1=CC2CCC1C2 | 121.8 |
| C-H | [CH2]c1ccc(C2=CC3CCC2C3)cc1 + hydrogen atom, [H] | 87.9 |
| C-H | Cc1[c]cc(C2=CC3CCC2C3)cc1 + hydrogen atom, [H] | 112.3 |
| C-H | Cc1c[c]c(C2=CC3CCC2C3)cc1 + hydrogen atom, [H] | 112.2 |
| C-H | Cc1ccc(C2=[C]C3CCC2C3)cc1 + hydrogen atom, [H] | 113.8 |
| C-H | Cc1ccc(C2=C[C]3CCC2C3)cc1 + hydrogen atom, [H] | 107.9 |
| C-H | Cc1ccc(C2=CC3[CH]CC2C3)cc1 + hydrogen atom, [H] | 99.1 |
| C-H | Cc1ccc(C2=CC3C[CH]C2C3)cc1 + hydrogen atom, [H] | 99.4 |
| C-H | Cc1ccc(C2=CC3CC[C]2C3)cc1 + hydrogen atom, [H] | 107.8 |
| C-H | Cc1ccc(C2=CC3[CH]C2CC3)cc1 + hydrogen atom, [H] | 104.6 |

CC1(NO)CCCC2NCCC21S(N)(=O)=O

| bond | radicals formed | bond dissociation enthalpy (kcal/mol) |
| --- | --- | --- |
| C-C | methyl radical, [CH3] + NS(=O)(=O)C12CCNC1CCC[C]2NO | 80.6 |
| C-N | C[C]1CCCC2NCCC12S(N)(=O)=O + [NH]O | 65.5 |
| N-O | CC1([NH])CCCC2NCCC21S(N)(=O)=O + hydroxyl radical, [OH] | 64.2 |
| C-S | CC1(NO)CCCC2NCC[C]21 + N[S](=O)=O | 70.5 |
| N-S | CC1(NO)CCCC2NCCC21[S](=O)=O + amino radical, [NH2] | 75.4 |
| C-H | [CH2]C1(NO)CCCC2NCCC21S(N)(=O)=O + hydrogen atom, [H] | 102.7 |
| N-H | CC1([N]O)CCCC2NCCC21S(N)(=O)=O + hydrogen atom, [H] | 85.2 |
| O-H | CC1(N[O])CCCC2NCCC21S(N)(=O)=O + hydrogen atom, [H] | 73.9 |
| C-H | CC1(NO)[CH]CCC2NCCC21S(N)(=O)=O + hydrogen atom, [H] | 100.6 |
| C-H | CC1(NO)C[CH]CC2NCCC21S(N)(=O)=O + hydrogen atom, [H] | 99.7 |
| C-H | CC1(NO)CC[CH]C2NCCC21S(N)(=O)=O + hydrogen atom, [H] | 99.1 |
| C-H | CC1(NO)CCC[C]2NCCC21S(N)(=O)=O + hydrogen atom, [H] | 87.1 |
| N-H | CC1(NO)CCCC2[N]CCC21S(N)(=O)=O + hydrogen atom, [H] | 95.6 |
| C-H | CC1(NO)CCCC2N[CH]CC21S(N)(=O)=O + hydrogen atom, [H] | 91.8 |
| C-H | CC1(NO)CCCC2NC[CH]C21S(N)(=O)=O + hydrogen atom, [H] | 96.5 |
| N-H | CC1(NO)CCCC2NCCC21S([NH])(=O)=O + hydrogen atom, [H] | 107.9 |